# Reaction energies, computed (isolated molecules, 298.15 K, machine-learned potential, ±0.03 eV)

reaction: type | ΔH (eV) | Gibbs energy of reaction (eV) | log10 K
- C#CC(N)CC(C)=O + ClCl -> C#CC(N)C(Cl)C(C)=O + Cl: chlorination of a saturated carbon | -1.167 | -1.130 | 19.1
- C#CC(N)CC(C)=O + [H][H] -> C#CC(N)CC(C)O: hydrogenation of the C=O bond | -0.634 | -0.209 | 3.5
- C[Si](C)(C)C1CCC1Br -> C[Si](C)(C)C1C=CC1 + Br: loss of hydrogen bromide | 0.951 | 0.471 | -8.0
- C[Si](C)(C)C1CCC1Br -> C[Si](C)(C)C1=CCC1 + Br: loss of hydrogen bromide | 0.907 | 0.415 | -7.0
- COC(=O)c1ccc(N)cc1 + ClCl -> COC(=O)c1ccc(N)c(Cl)c1 + Cl: chlorination of the aromatic ring | -1.309 | -1.280 | 21.6
- COC(=O)c1ccc(N)cc1 + ClCl -> Nc1ccc(C(=O)OCCl)cc1 + Cl: chlorination of a saturated carbon | -1.182 | -1.161 | 19.6